**Computed enthalpies of homolysis (isolated molecules, 298.15 K, ±0.5 kcal/mol)**

C=CC1CCC(S)C(O)C1

bond: radicals formed; enthalpy of homolysis (kcal/mol)
- C-C: [CH]=C (vinyl radical) + OC1C[CH]CCC1S; 99.7
- C-S: C=CC1CC[CH]C(O)C1 + [SH] (sulfanyl radical); 77.6
- C-O: C=CC1C[CH]C(S)CC1 + [OH] (hydroxyl radical); 97.8
- C-H: [CH]=CC1CCC(S)C(O)C1 + [H] (hydrogen atom); 111.5
- C-H: C=[C]C1CCC(S)C(O)C1 + [H] (hydrogen atom); 108.1
- C-H: C=C[C]1CCC(S)C(O)C1 + [H] (hydrogen atom); 83.7
- C-H: C=CC1[CH]CC(S)C(O)C1 + [H] (hydrogen atom); 99.6
- C-H: C=CC1C[CH]C(S)C(O)C1 + [H] (hydrogen atom); 99.5
- C-H: C=CC1CC[C](S)C(O)C1 + [H] (hydrogen atom); 95.2
- S-H: C=CC1CCC([S])C(O)C1 + [H] (hydrogen atom); 87.8
- C-H: C=CC1CCC(S)[C](O)C1 + [H] (hydrogen atom); 93.5
- O-H: C=CC1CCC(S)C([O])C1 + [H] (hydrogen atom); 107.6
- C-H: C=CC1[CH]C(O)C(S)CC1 + [H] (hydrogen atom); 100.5

C#Cc1cnc(CN)nc1

- C-C: [C]#C + NCc1nc[c]cn1; 141.0
- C-C: C#Cc1cn[c]nc1 + [CH2]N; 95.5
- C-N: C#Cc1cnc([CH2])nc1 + [NH2] (amino radical); 75.0
- C-H: [C]#Cc1cnc(CN)nc1 + [H] (hydrogen atom); 131.9
- C-H: C#Cc1[c]nc(CN)nc1 + [H] (hydrogen atom); 107.1
- C-H: C#Cc1cnc([CH]N)nc1 + [H] (hydrogen atom); 74.4
- N-H: C#Cc1cnc(C[NH])nc1 + [H] (hydrogen atom); 100.1

COC(=O)c1ccc(C=O)o1

- C-O: [CH3] (methyl radical) + [O]C(=O)c1ccc(C=O)o1; 89.7
- C-O: C[O] (methoxy radical) + O=[C]c1ccc(C=O)o1; 100.6
- C-C: CO[C]=O + O=Cc1cc[c]o1; 112.8
- C-C: COC(=O)c1cc[c]o1 + [CH]=O (formyl radical); 105.4
- C-H: [CH2]OC(=O)c1ccc(C=O)o1 + [H] (hydrogen atom); 99.5
- C-H: COC(=O)c1[c]cc(C=O)o1 + [H] (hydrogen atom); 121.0
- C-H: COC(=O)c1c[c]c(C=O)o1 + [H] (hydrogen atom); 121.4
- C-H: COC(=O)c1ccc([C]=O)o1 + [H] (hydrogen atom); 91.9

CC1CCCC1c1ccccc1

- C-C: [CH3] (methyl radical) + [CH]1CCCC1c1ccccc1; 87.0
- C-C: CC1[CH]CCC1 + [c]1ccccc1 (phenyl radical); 100.2
- C-H: [CH2]C1CCCC1c1ccccc1 + [H] (hydrogen atom); 101.7
- C-H: C[C]1CCCC1c1ccccc1 + [H] (hydrogen atom); 94.7
- C-H: CC1[CH]CCC1c1ccccc1 + [H] (hydrogen atom); 96.7
- C-H: CC1C[CH]CC1c1ccccc1 + [H] (hydrogen atom); 96.3
- C-H: CC1CC[CH]C1c1ccccc1 + [H] (hydrogen atom); 96.2
- C-H: CC1CCC[C]1c1ccccc1 + [H] (hydrogen atom); 84.7
- C-H: CC1CCCC1c1[c]cccc1 + [H] (hydrogen atom); 111.8
- C-H: CC1CCCC1c1c[c]ccc1 + [H] (hydrogen atom); 112.4
- C-H: CC1CCCC1c1cc[c]cc1 + [H] (hydrogen atom); 112.9

NC(C(=O)O)C(=O)NCC=O

- C-N: [NH2] (amino radical) + O=CCNC(=O)[CH]C(=O)O; 82.6
- C-C: N[CH]C(=O)NCC=O + O=[C]O; 81.7
- C-O: NC([C]=O)C(=O)NCC=O + [OH] (hydroxyl radical); 113.9
- C-C: N[CH]C(=O)O + O=[C]NCC=O; 72.4
- C-N: NC([C]=O)C(=O)O + [NH]CC=O; 104.1
- C-N: [NH]C(=O)C(N)C(=O)O + [CH2]C=O; 92.1
- C-C: [CH2]NC(=O)C(N)C(=O)O + [CH]=O (formyl radical); 76.6
- N-H: [NH]C(C(=O)O)C(=O)NCC=O + [H] (hydrogen atom); 101.5
- C-H: N[C](C(=O)O)C(=O)NCC=O + [H] (hydrogen atom); 78.1
- O-H: NC(C([O])=O)C(=O)NCC=O + [H] (hydrogen atom); 114.0
- N-H: NC(C(=O)O)C(=O)[N]CC=O + [H] (hydrogen atom); 112.9
- C-H: NC(C(=O)O)C(=O)N[CH]C=O + [H] (hydrogen atom); 81.9
- C-H: NC(C(=O)O)C(=O)NC[C]=O + [H] (hydrogen atom); 90.9

CC(CF)CC=O

- C-C: [CH3] (methyl radical) + O=CC[CH]CF; 89.8
- C-C: C[CH]CC=O + [CH2]F; 91.0
- C-F: [CH2]C(C)CC=O + [F] (fluorine atom); 113.7
- C-C: C[CH]CF + [CH2]C=O; 82.4
- C-C: [CH2]C(C)CF + [CH]=O (formyl radical); 84.2
- C-H: [CH2]C(CF)CC=O + [H] (hydrogen atom); 102.3
- C-H: C[C](CF)CC=O + [H] (hydrogen atom); 97.7
- C-H: CC([CH]F)CC=O + [H] (hydrogen atom); 99.9
- C-H: CC([CH]C=O)CF + [H] (hydrogen atom); 91.7
- C-H: CC(CF)C[C]=O + [H] (hydrogen atom); 89.5